Computed reaction enthalpies from bond strengths (isolated molecules, 298.15 K, bond dissociation enthalpies in kJ/mol, from a machine-learned potential, ±2 kJ/mol):

CON1CC(C(C)=O)CC1=O + methane (C) -> CC(=O)C1CC(=O)N(C)C1 + methanol (CO); broken N-O in CON1CC(C(C)=O)CC1=O 248.8, C-H in methane (C) 438.0; formed N-C in CC(=O)C1CC(=O)N(C)C1 392.4, O-H in methanol (CO) 438.1; ΔH 686.8 - 830.5 = -143.7 kJ/mol

C#Cc1cc(C=O)cc(C(C)(C)C)c1 + hydrogen fluoride (F) -> fluoroacetylene (C#CF) + CC(C)(C)c1cccc(C=O)c1; broken C-C in C#Cc1cc(C=O)cc(C(C)(C)C)c1 584.2, F-H in hydrogen fluoride (F) 570.3; formed C-F in fluoroacetylene (C#CF) 542.4, C-H in CC(C)(C)c1cccc(C=O)c1 471.7; ΔH 1154.5 - 1014.1 = 140.4 kJ/mol

CC(C)CC=CCO + hydrogen peroxide (OO) -> water (O) + CC(C)CC=CCOO; broken H-O in CC(C)CC=CCO 441.5, O-O in hydrogen peroxide (OO) 209.5; formed H-O in water (O) 496.4, O-O in CC(C)CC=CCOO 188.0; ΔH 651.0 - 684.4 = -33.4 kJ/mol

CC(C)(C)c1ccc(C2CC2)[nH]1 + chloromethane (CCl) -> neopentane (CC(C)(C)C) + Clc1ccc(C2CC2)[nH]1; broken C-C in CC(C)(C)c1ccc(C2CC2)[nH]1 448.1, C-Cl in chloromethane (CCl) 349.7; formed C-C in neopentane (CC(C)(C)C) 366.4, C-Cl in Clc1ccc(C2CC2)[nH]1 425.4; ΔH 797.8 - 791.8 = 6.0 kJ/mol

aminomethylcyclopropane (NCC1CC1) + hydrogen peroxide (OO) -> water (O) + NCC1CC1O; broken H-C in aminomethylcyclopropane (NCC1CC1) 455.3, O-O in hydrogen peroxide (OO) 209.5; formed H-O in water (O) 496.4, C-O in NCC1CC1O 436.4; ΔH 664.8 - 932.8 = -268.0 kJ/mol